Geometry and vibrations, calculated (gas phase, Å, at the energy minimum)

C/C(=C/C(=N/O)C(F)F)c1cnsc1, C8H8F2N2OS:

22
C/C(=C/C(=N/O)C(F)F)c1cnsc1
C -0.62 0.33 -2.60
C -0.26 0.19 -1.15
C 1.03 0.20 -0.76
C 1.49 0.15 0.63
N 1.05 1.02 1.46
O 1.52 0.80 2.76
C 2.46 -0.94 1.03
F 1.76 -2.10 1.23
F 3.32 -1.16 0.01
C -1.39 0.00 -0.22
C -2.60 0.75 -0.26
N -3.53 0.44 0.63
S -2.97 -0.80 1.56
C -1.47 -0.93 0.79
H 0.27 0.41 -3.22
H -1.23 1.22 -2.75
H -1.22 -0.52 -2.93
H 1.80 0.24 -1.52
H 1.13 1.53 3.24
H 3.02 -0.72 1.93
H -2.81 1.55 -0.95
H -0.73 -1.66 1.07

Frequencies (harmonic, cm-1): 29, 39, 44, 67, 96, 145, 182, 193, 209, 257, 282, 308, 358, 424, 443, 500, 507, 535, 552, 640, 651, 677, 694, 700, 803, 826, 840, 877, 891, 905, 951, 998, 1040, 1065, 1092, 1105, 1146, 1209, 1252, 1276, 1329, 1376, 1387, 1396, 1411, 1417, 1432, 1487, 1496, 1571, 1687, 1700, 3037, 3101, 3136, 3169, 3177, 3201, 3240, 3843
Zero-point energy: 409.1 kJ/mol
Entropy at 298.15 K (vibrations below 60 cm^-1 counted as 60): 493.8 J/(mol K)
Rotational constants (GHz): 0.915, 0.412, 0.349

C/C(=C/C(=N\O)C(F)F)c1cnsc1, C8H8F2N2OS:

22
C/C(=C/C(=N\O)C(F)F)c1cnsc1
C 1.20 -1.96 -1.15
C 0.51 -0.79 -0.51
C 0.50 0.42 -1.10
C -0.10 1.64 -0.53
N 0.14 2.21 0.59
O 1.08 1.53 1.35
C -1.10 2.39 -1.35
F -2.21 1.62 -1.54
F -0.59 2.65 -2.59
C -0.18 -1.05 0.76
C 0.39 -1.73 1.87
N -0.38 -1.87 2.94
S -1.84 -1.19 2.63
C -1.47 -0.69 1.06
H 0.50 -2.76 -1.34
H 1.97 -2.35 -0.49
H 1.68 -1.67 -2.09
H 0.94 0.53 -2.08
H 1.15 2.08 2.13
H -1.40 3.32 -0.89
H 1.39 -2.12 1.91
H -2.18 -0.18 0.42

Frequencies (harmonic, cm-1): 34, 48, 62, 72, 94, 165, 178, 183, 206, 231, 294, 343, 387, 407, 464, 474, 520, 526, 549, 589, 667, 673, 699, 744, 800, 825, 860, 874, 902, 918, 954, 1004, 1040, 1064, 1087, 1103, 1147, 1207, 1250, 1281, 1331, 1369, 1378, 1390, 1414, 1421, 1438, 1486, 1495, 1574, 1690, 1703, 3036, 3100, 3136, 3138, 3167, 3200, 3239, 3826
Zero-point energy: 409.5 kJ/mol
Entropy at 298.15 K (vibrations below 60 cm^-1 counted as 60): 491.7 J/(mol K)
Rotational constants (GHz): 0.968, 0.407, 0.372

C/C(=C\C(=N/O)C(F)F)c1cnsc1, C8H8F2N2OS:

22
C/C(=C\C(=N/O)C(F)F)c1cnsc1
C -1.66 0.22 0.52
C -0.17 0.05 0.52
C 0.55 -0.11 -0.60
C 0.00 -0.19 -1.96
N -0.86 -1.00 -2.44
O -1.34 -1.90 -1.50
C 0.55 0.75 -3.00
F 1.90 0.62 -3.06
F 0.30 2.03 -2.64
C 0.50 0.10 1.83
C 1.88 -0.16 2.09
N 2.28 -0.07 3.34
S 1.00 0.33 4.29
C -0.13 0.39 3.02
H -2.14 -0.63 1.01
H -2.05 0.30 -0.49
H -1.93 1.12 1.07
H 1.63 -0.13 -0.55
H -1.92 -2.46 -2.02
H 0.13 0.56 -3.98
H 2.61 -0.43 1.34
H -1.16 0.62 3.19

Frequencies (harmonic, cm-1): 11, 45, 57, 64, 114, 157, 174, 195, 213, 286, 311, 358, 391, 405, 435, 470, 473, 520, 583, 598, 634, 671, 721, 764, 800, 804, 871, 882, 892, 903, 963, 994, 1014, 1060, 1095, 1104, 1149, 1210, 1268, 1282, 1341, 1368, 1379, 1405, 1412, 1436, 1442, 1483, 1501, 1559, 1686, 1697, 3042, 3104, 3137, 3160, 3181, 3207, 3248, 3830
Zero-point energy: 410.1 kJ/mol
Entropy at 298.15 K (vibrations below 60 cm^-1 counted as 60): 491.9 J/(mol K)
Rotational constants (GHz): 1.133, 0.294, 0.265

C/C(=C\C(C)(C)C)C1CCCC1, C12H22:

34
C/C(=C\C(C)(C)C)C1CCCC1
C -0.89 0.28 1.32
C -0.14 -0.06 0.06
C 1.14 0.25 -0.17
C 2.15 0.98 0.70
C 2.24 0.38 2.11
C 3.52 0.85 0.04
C 1.81 2.47 0.79
C -0.93 -0.79 -0.99
C -1.57 -2.10 -0.51
C -2.75 -2.30 -1.46
C -3.34 -0.89 -1.55
C -2.11 0.03 -1.58
H -0.82 -0.54 2.05
H -0.53 1.18 1.80
H -1.95 0.42 1.11
H 1.54 -0.06 -1.14
H 1.32 0.50 2.67
H 2.48 -0.68 2.06
H 3.04 0.88 2.67
H 3.81 -0.20 -0.04
H 4.28 1.36 0.63
H 3.52 1.28 -0.96
H 2.56 3.00 1.37
H 0.84 2.64 1.26
H 1.77 2.92 -0.21
H -0.24 -1.03 -1.81
H -1.95 -1.99 0.51
H -0.86 -2.93 -0.51
H -3.46 -3.05 -1.12
H -2.39 -2.61 -2.44
H -3.93 -0.70 -0.64
H -4.00 -0.75 -2.40
H -2.28 0.95 -1.02
H -1.88 0.33 -2.60

Frequencies (harmonic, cm-1): 21, 49, 61, 137, 160, 206, 214, 230, 242, 257, 271, 296, 308, 317, 371, 390, 466, 480, 523, 539, 603, 642, 763, 782, 840, 857, 880, 893, 919, 938, 947, 949, 960, 961, 994, 1028, 1035, 1045, 1052, 1056, 1063, 1097, 1166, 1195, 1206, 1245, 1247, 1263, 1268, 1299, 1306, 1324, 1330, 1342, 1349, 1366, 1391, 1399, 1402, 1424, 1434, 1482, 1488, 1490, 1492, 1494, 1497, 1501, 1504, 1512, 1514, 1522, 1526, 1703, 3024, 3027, 3032, 3035, 3036, 3040, 3041, 3046, 3060, 3092, 3094, 3097, 3098, 3099, 3102, 3103, 3106, 3110, 3115, 3118, 3134, 3150
Zero-point energy: 827.1 kJ/mol
Entropy at 298.15 K (vibrations below 60 cm^-1 counted as 60): 480.9 J/(mol K)
Rotational constants (GHz): 2.077, 0.419, 0.418

C/C(=C/[C@H](CNCO)CC(=O)Nc1ncon1)CN, C11H19N5O3:

38
C/C(=C/[C@H](CNCO)CC(=O)Nc1ncon1)CN
C 0.56 1.62 -3.37
C 0.20 1.32 -1.94
C 0.73 0.28 -1.29
C 0.45 -0.17 0.11
C 1.74 -0.34 0.92
N 2.54 -1.46 0.45
C 3.92 -1.39 0.86
O 4.63 -0.46 0.06
C -0.36 -1.48 0.04
C -0.57 -2.06 1.41
O 0.15 -2.92 1.89
N -1.61 -1.57 2.19
C -2.58 -0.64 1.93
N -3.50 -0.37 2.92
C -4.22 0.54 2.34
O -3.84 0.86 1.11
N -2.72 0.06 0.83
C -0.82 2.26 -1.35
N -2.14 1.97 -1.91
H 1.22 0.86 -3.78
H -0.34 1.67 -3.98
H 1.06 2.59 -3.45
H 1.44 -0.34 -1.83
H -0.16 0.58 0.62
H 1.50 -0.43 1.98
H 2.34 0.57 0.80
H 2.13 -2.33 0.78
H 4.05 -1.03 1.89
H 4.35 -2.39 0.78
H 4.39 -0.66 -0.85
H -1.31 -1.29 -0.46
H 0.20 -2.22 -0.53
H -1.67 -1.99 3.11
H -5.08 1.05 2.74
H -0.56 3.28 -1.64
H -0.80 2.22 -0.26
H -2.50 1.12 -1.48
H -2.79 2.70 -1.66

Frequencies (harmonic, cm-1): 22, 31, 39, 46, 57, 76, 79, 94, 101, 127, 146, 188, 201, 218, 233, 254, 267, 292, 310, 332, 352, 355, 411, 437, 449, 493, 545, 562, 600, 604, 624, 647, 716, 759, 799, 811, 823, 864, 876, 891, 916, 921, 929, 946, 950, 964, 978, 1032, 1040, 1058, 1060, 1064, 1066, 1095, 1121, 1155, 1167, 1175, 1193, 1194, 1221, 1268, 1280, 1285, 1286, 1321, 1325, 1330, 1355, 1366, 1372, 1393, 1404, 1411, 1427, 1451, 1485, 1492, 1498, 1504, 1505, 1517, 1518, 1538, 1584, 1637, 1663, 1726, 1760, 2967, 3003, 3018, 3028, 3052, 3062, 3080, 3088, 3091, 3095, 3126, 3139, 3143, 3278, 3496, 3518, 3581, 3603, 3817
Zero-point energy: 836.5 kJ/mol
Entropy at 298.15 K (vibrations below 60 cm^-1 counted as 60): 616.1 J/(mol K)
Rotational constants (GHz): 0.432, 0.264, 0.177

C/C(=C\[C@H](CNCO)CC(=O)Nc1ncon1)CN, C11H19N5O3:

38
C/C(=C\[C@H](CNCO)CC(=O)Nc1ncon1)CN
C 0.87 -1.77 -1.91
C -0.11 -0.65 -1.70
C -0.55 -0.23 -0.51
C -0.17 -0.76 0.85
C -1.43 -0.92 1.71
N -1.12 -1.50 3.00
C -2.22 -1.52 3.92
O -3.34 -2.31 3.53
C 0.83 0.17 1.55
C 2.12 0.18 0.77
O 2.92 -0.73 0.83
N 2.40 1.23 -0.09
C 1.63 2.30 -0.49
N 1.92 2.89 -1.70
C 1.03 3.83 -1.74
O 0.23 3.88 -0.69
N 0.64 2.84 0.17
C -0.61 0.03 -2.96
N 0.42 0.65 -3.79
H 1.22 -2.21 -0.98
H 0.42 -2.55 -2.53
H 1.75 -1.41 -2.45
H -1.24 0.60 -0.49
H 0.30 -1.74 0.75
H -2.16 -1.50 1.13
H -1.86 0.07 1.88
H -0.76 -2.45 2.88
H -1.88 -1.95 4.86
H -2.53 -0.49 4.09
H -3.82 -1.85 2.84
H 0.41 1.17 1.64
H 1.05 -0.22 2.54
H 3.21 1.07 -0.67
H 0.87 4.55 -2.53
H -1.34 0.79 -2.68
H -1.13 -0.70 -3.58
H 1.02 1.25 -3.24
H 1.00 -0.05 -4.22

Frequencies (harmonic, cm-1): 24, 30, 40, 52, 56, 61, 71, 91, 102, 104, 135, 152, 189, 203, 215, 262, 277, 288, 325, 334, 344, 370, 414, 426, 454, 472, 505, 555, 568, 596, 612, 623, 724, 761, 773, 807, 817, 855, 886, 895, 906, 919, 923, 927, 940, 955, 978, 1014, 1023, 1051, 1055, 1063, 1093, 1102, 1115, 1134, 1168, 1178, 1181, 1188, 1205, 1259, 1278, 1289, 1306, 1327, 1329, 1352, 1362, 1377, 1383, 1387, 1399, 1417, 1426, 1430, 1483, 1493, 1496, 1500, 1504, 1504, 1512, 1519, 1579, 1636, 1671, 1721, 1767, 2973, 3029, 3031, 3033, 3043, 3062, 3079, 3085, 3092, 3114, 3133, 3147, 3154, 3276, 3499, 3522, 3590, 3599, 3847
Zero-point energy: 835.0 kJ/mol
Entropy at 298.15 K (vibrations below 60 cm^-1 counted as 60): 624.7 J/(mol K)
Rotational constants (GHz): 0.511, 0.217, 0.202